Geometry and vibrations (computed, isolated molecules, Å, at the energy minimum):

O=C1N[C@H](C2CCC2)[C@@H]1c1ccncc1, C12H14N2O:

29
O=C1N[C@H](C2CCC2)[C@@H]1c1ccncc1 C12H14N2O
H 1.9931 -0.8908 1.3676
N 0.8718 2.3990 -2.7838
H -2.0031 1.0857 -1.6172
H -0.2205 -2.1233 -1.5752
C 1.1957 0.1237 -2.0832
C -2.1558 -1.4072 -0.8591
C -0.4050 2.2785 -2.4146
H 2.6779 1.4275 -2.9278
O -3.1247 -1.3608 -1.5696
C -0.1525 -0.3094 2.8324
H 1.8767 -0.7105 -1.9764
H -1.0264 3.1520 -2.5647
H -0.5923 0.6887 0.9422
C -0.6348 -1.2542 -1.0651
H 1.8875 0.7720 0.7540
C -0.9525 1.1213 -1.8708
C 1.6463 1.3231 -2.6168
C -0.1354 0.0100 -1.6876
H 1.9149 0.1425 3.6386
N -1.9921 -1.6105 0.4802
C 1.1878 0.4558 2.8940
H 1.0269 1.5285 2.9815
H 0.0094 -2.2957 0.8049
H -0.0261 -1.3436 3.1578
H -2.6643 -1.7545 1.2154
H -1.0170 0.1206 3.3334
C 1.4362 0.0463 1.4256
C -0.5395 -1.4033 0.4946
C -0.0821 -0.2116 1.2896

Harmonic vibrations (cm^-1): 26, 40, 58, 76, 116, 139, 158, 233, 276, 338, 350, 383, 385, 440, 498, 524, 609, 648, 677, 706, 750, 767, 787, 789, 830, 874, 888, 913, 930, 941, 966, 976, 981, 995, 1004, 1010, 1022, 1063, 1094, 1110, 1115, 1148, 1190, 1198, 1207, 1226, 1244, 1248, 1260, 1263, 1268, 1274, 1284, 1294, 1327, 1341, 1375, 1384, 1431, 1446, 1483, 1491, 1518, 1534, 1606, 1648, 1850, 3040, 3047, 3049, 3067, 3074, 3091, 3114, 3124, 3137, 3169, 3174, 3187, 3199, 3620
Zero-point energy: 151.7 kcal/mol
Entropy at 298.15 K (vibrations below 60 cm^-1 counted as 60): 479.2 J/(mol K)
Rotational constants (GHz): 0.750, 0.545, 0.367

C#CCCCC[N+](=O)[O-], C6H9NO2:

18
C#CCCCC[N+](=O)[O-] C6H9NO2
C -0.9473 0.7393 -1.0077
C 0.7180 -3.0411 -0.2779
H 2.0286 0.2739 0.7149
N -1.5080 1.8176 -0.1399
O -1.2536 2.9702 -0.4522
C 0.5294 -2.0846 0.4318
H 0.7118 -1.0742 2.2526
C 0.3046 -0.8985 1.2570
C 0.5524 0.6389 -0.7816
H 1.0211 1.5620 -1.1203
C 0.9434 0.3638 0.6661
H -0.7682 -0.7485 1.3849
H 0.6662 1.2109 1.2965
H -1.4725 -0.1712 -0.7395
H 0.8825 -3.8974 -0.8834
H 0.9124 -0.1694 -1.4189
O -2.1469 1.4802 0.8469
H -1.1741 1.0281 -2.0295

Harmonic vibrations (cm^-1): 39, 45, 81, 130, 206, 221, 338, 346, 432, 483, 561, 633, 647, 653, 714, 773, 826, 884, 917, 960, 995, 1057, 1098, 1127, 1202, 1205, 1262, 1322, 1361, 1363, 1395, 1402, 1421, 1481, 1488, 1500, 1505, 1609, 2172, 3048, 3056, 3063, 3091, 3103, 3107, 3116, 3178, 3462
Zero-point energy: 91.6 kcal/mol
Entropy at 298.15 K (vibrations below 60 cm^-1 counted as 60): 404.6 J/(mol K)
Rotational constants (GHz): 3.446, 0.882, 0.853

C1CN[C@H]2CSC[C@H]3CCN[C@]32C1, C10H18N2S:

31
C1CN[C@H]2CSC[C@H]3CCN[C@]32C1 C10H18N2S
C 0.0125 -0.0354 0.1754
C -0.0608 -1.2331 1.1384
C -0.7954 2.5663 -0.8862
H 2.7622 -1.7206 -0.2365
H 1.4445 0.2862 -1.2801
H 1.6365 -2.4891 1.6991
H -0.5660 1.4239 1.6499
S -2.1905 -2.3281 -0.3193
H -2.5611 -0.7824 -2.0590
N 1.1414 -0.4477 -0.6566
H 1.1692 1.1626 1.5770
N -0.9464 1.3030 -1.6024
H 1.3116 2.3801 -0.5646
C 0.2724 1.2643 0.9643
H -2.0516 0.4771 0.0117
H -0.6681 -0.9947 2.0126
H -0.6604 3.3674 -1.6123
H -0.7060 -3.2860 1.2382
H 0.5002 3.3853 0.6248
H 2.8972 -0.1450 0.5387
H 0.1278 -2.8631 -0.2592
C 2.1908 -0.9295 0.2485
C 1.4245 -1.4411 1.4898
H -1.6888 2.8007 -0.2864
H 1.7000 -0.8727 2.3759
H -0.8884 -1.3753 -2.1010
C -1.2376 0.2049 -0.6798
C -0.5870 -2.5079 0.4840
C 0.4054 2.4698 0.0391
C -1.6867 -1.0191 -1.4514
H -1.7012 1.3794 -2.2726

Harmonic vibrations (cm^-1): 95, 136, 155, 182, 241, 249, 298, 307, 335, 345, 393, 406, 467, 478, 528, 581, 630, 677, 737, 765, 780, 808, 825, 833, 863, 890, 902, 919, 929, 961, 974, 1010, 1024, 1037, 1050, 1081, 1108, 1124, 1132, 1155, 1168, 1182, 1185, 1209, 1222, 1234, 1246, 1256, 1267, 1297, 1302, 1310, 1329, 1337, 1349, 1371, 1377, 1385, 1389, 1419, 1438, 1456, 1464, 1484, 1491, 1494, 1508, 1511, 1541, 2933, 2938, 2999, 3020, 3035, 3047, 3053, 3062, 3067, 3073, 3080, 3083, 3086, 3105, 3111, 3115, 3514, 3567
Zero-point energy: 175.2 kcal/mol
Entropy at 298.15 K (vibrations below 60 cm^-1 counted as 60): 425.8 J/(mol K)
Rotational constants (GHz): 1.004, 0.731, 0.501